Enthalpies of homolysis of COC(=O)c1cc2ccc(Br)cc2o1, calculated (isolated molecules, 298.15 K, ±2 kJ/mol)

bond: radicals formed; enthalpy of homolysis (kJ/mol)
C-O: [CH3] + [O]C(=O)c1cc2ccc(Br)cc2o1; 374
C-O: C[O] + O=[C]c1cc2ccc(Br)cc2o1; 419
C-C: CO[C]=O + Brc1ccc2c[c]oc2c1; 473
C-Br: COC(=O)c1cc2cc[c]cc2o1 + [Br]; 342
C-H: [CH2]OC(=O)c1cc2ccc(Br)cc2o1 + [H]; 416
C-H: COC(=O)c1[c]c2ccc(Br)cc2o1 + [H]; 507
C-H: COC(=O)c1cc2[c]cc(Br)cc2o1 + [H]; 477
C-H: COC(=O)c1cc2c[c]c(Br)cc2o1 + [H]; 480
C-H: COC(=O)c1cc2ccc(Br)[c]c2o1 + [H]; 488